Computed isomers (isolated molecules, 298.15 K)

C12H10FNO3 (±1.1 kJ/mol):

isomer	enthalpy above the lowest of these (kJ/mol)
C=C/C=C(\C(=O)CF)c1ccc([N+](=O)[O-])cc1	5.4
C=C/C=C(/C(=O)CF)c1ccc([N+](=O)[O-])cc1	0.0

C8H12O3 (±2 kJ/mol):

isomer	enthalpy above the lowest of these (kJ/mol)
C=CCC(=O)C(=O)CCOC	106.7
C=CCCO/C=C/C(=O)OC	82.1
C=CCCOC(=O)CC(C)=O	0.0
C=CC[C@H](CC=O)OC(C)=O	5.9

C14H27NS (±3 kJ/mol):

isomer	enthalpy above the lowest of these (kJ/mol)
C[C@H]1CC[C@H](CC[C@@H](C)N[C@H]2CCCS2)C1	0.0
CC(C)(C)N1CCC[C@H]2CCC[C@H](S)[C@H]2C1	14.6

C10H14O3 (±1 kJ/mol):

isomer	enthalpy above the lowest of these (kJ/mol)
C=C/C=C(/C(=O)C(=O)O)C(C)(C)C	10.2
C=C/C=C(\C(=O)C(=O)O)C(C)(C)C	0.0

C6H7F3N2O2 (±1 kJ/mol):

isomer	enthalpy above the lowest of these (kJ/mol)
C=C[C@H](N/C=C/C(F)(F)F)[N+](=O)[O-]	0.0
C=C[C@H](N/C=C\C(F)(F)F)[N+](=O)[O-]	4.2

C9H15NO3 (±2 kJ/mol):

isomer	enthalpy above the lowest of these (kJ/mol)
COC(=O)[C@H]1CCO[C@H]2CCN[C@H]21	89.8
CC(=O)[C@]12CCO[C@H]1N(CO)CC2	107.0
CC(=O)N[C@H]1[C@@H](O)CC[C@H]1C(C)=O	0.0

C9H6F3NO2 (±3 kJ/mol):

isomer	enthalpy above the lowest of these (kJ/mol)
ONc1cccc2c(C(F)(F)F)coc12	227.3
Cc1nc2cccc(OC(F)(F)F)c2o1	48.2
O=C(/C(=N/O)c1ccccc1)C(F)(F)F	248.7
NC(=O)C(=O)c1ccc(C(F)(F)F)cc1	0.0

C7H9N3 (±1.9 kJ/mol):

isomer	enthalpy above the lowest of these (kJ/mol)
c1nncc2c1CCNC2	26.6
C[C@H]1CNc2nnccc21	0.0